Calculated positions (pm) and forces (nN, ±0.014), one bond to hydrogen stretched or pressed. Atoms in the order of the SMILES, hydrogens last

molecule                           bond     relaxed length (pm)  length (pm)  force on H, away from its neighbour (nN)  energy above the relaxed shape (zJ)
CC(=O)O[C@H](O)/C=C/c1ccc(C#N)cc1  C15–H26  107.9                118.8        -4.501                                    27
CO[P@](=O)(O)OCCc1ccccc1           C1–H17   108.8                95.7         10.280                                    59
C#C[C@H]1NC(=O)[C@@H]1c1ccc(N)cc1  N12–H22  100.6                120.8        -7.944                                    99
C/C=C/[C@H]1CO1                    C1–H8    109.1                100.4        5.888                                     24

CC(=O)O[C@H](O)/C=C/c1ccc(C#N)cc1

atom x y z Fx Fy Fz
C1 -475.6 -216.4 29.7 -0.073 -0.042 0.039
C2 -415.8 -79.8 41.0 0.044 0.039 -0.021
O3 -477.9 22.8 56.6 0.008 -0.008 0.007
O4 -281.7 -83.5 31.0 -0.023 -0.013 0.002
C5 -217.7 45.9 45.9 -0.055 -0.014 0.031
O6 -250.4 130.6 -58.0 -0.005 0.012 -0.017
C7 -71.3 18.2 48.7 -0.006 -0.023 0.043
C8 16.6 83.2 -27.7 0.029 0.012 -0.034
C9 161.7 62.1 -27.7 0.040 0.053 -0.031
C10 242.5 152.3 -97.6 -0.031 -0.014 0.006
C11 380.5 138.5 -99.8 -0.030 -0.009 0.007
C12 440.1 32.5 -31.7 0.083 -0.129 0.093
C13 582.6 17.1 -33.0 0.137 -0.019 -0.010
N14 697.8 4.4 -33.8 -0.131 0.020 -0.002
C15 360.7 -59.4 37.8 1.833 -3.182 1.991
C16 223.2 -44.4 39.2 0.000 -0.166 0.107
H17 -583.6 -209.4 36.4 0.053 0.005 -0.007
H18 -437.0 -279.8 109.3 -0.003 0.009 -0.016
H19 -446.5 -261.1 -65.1 0.008 0.008 -0.008
H20 -252.6 85.7 141.5 0.011 0.004 -0.016
H21 -342.8 154.6 -44.7 0.012 -0.004 -0.003
H22 -41.1 -57.9 119.6 -0.002 0.002 -0.005
H23 -20.9 159.2 -95.1 0.013 -0.007 0.013
H24 196.2 234.5 -150.6 0.002 0.000 0.006
H25 442.0 209.0 -153.7 0.018 0.004 -0.007
H26 412.2 -150.1 94.7 -1.939 3.440 -2.160
H27 163.2 -117.0 92.1 0.004 0.022 -0.010

CO[P@](=O)(O)OCCc1ccccc1

atom x y z Fx Fy Fz
C1 141.8 64.0 384.7 -5.578 -6.107 5.315
O2 26.4 28.0 307.4 -0.165 -0.112 -0.130
P3 48.8 -59.1 178.3 -0.042 -0.019 0.145
O4 129.1 -179.3 192.1 -0.002 0.018 -0.021
O5 106.8 50.6 79.4 0.066 0.000 -0.092
O6 -98.1 -89.2 132.4 -0.025 0.017 -0.026
C7 -187.0 12.1 83.2 0.031 0.003 -0.036
C8 -223.8 -21.0 -60.8 -0.009 0.036 0.009
C9 -103.1 -16.8 -150.3 0.020 -0.033 0.005
C10 -65.4 101.8 -213.0 -0.039 0.037 0.006
C11 53.1 109.6 -285.3 0.033 -0.008 -0.009
C12 135.9 -1.8 -295.5 0.017 0.041 -0.033
C13 98.4 -121.2 -234.6 0.056 -0.004 -0.013
C14 -20.6 -128.7 -163.0 -0.073 -0.016 0.033
H15 197.5 -25.3 412.1 -0.113 -0.067 0.114
H16 104.9 114.0 473.5 -0.064 -0.127 0.090
H17 197.7 123.4 334.6 5.941 6.390 -5.436
H18 137.9 11.8 -3.4 -0.027 0.028 0.045
H19 -274.9 10.9 147.2 -0.011 -0.002 0.011
H20 -139.6 110.1 89.4 -0.012 -0.023 0.003
H21 -298.5 51.3 -94.1 0.018 -0.019 0.006
H22 -269.6 -119.9 -62.9 -0.005 -0.009 -0.002
H23 -128.6 189.3 -204.0 0.018 -0.018 -0.001
H24 81.2 202.5 -333.0 -0.006 -0.014 0.006
H25 228.4 4.2 -351.1 -0.021 -0.005 0.016
H26 162.0 -208.3 -242.4 -0.014 0.005 0.000
H27 -48.3 -221.1 -114.1 0.004 0.008 0.000

C#C[C@H]1NC(=O)[C@@H]1c1ccc(N)cc1

atom x y z Fx Fy Fz
C1 163.3 115.7 -407.5 -0.018 -0.026 0.068
C2 156.3 51.5 -305.7 0.010 0.033 -0.060
C3 146.2 -25.6 -182.5 -0.012 0.006 0.016
N4 273.0 -73.0 -127.1 0.018 -0.011 0.017
C5 260.6 -9.5 -6.7 0.032 -0.014 0.029
O6 328.9 -8.1 92.2 -0.011 0.002 -0.032
C7 127.8 55.5 -49.7 -0.046 0.022 -0.034
C8 5.9 26.3 32.4 -0.050 -0.014 0.005
C9 15.2 -0.6 168.8 0.007 0.011 0.032
C10 -98.8 -25.4 244.3 0.125 0.072 -0.122
C11 -225.0 -24.1 185.2 0.075 -0.323 0.367
N12 -340.0 -43.0 262.1 1.116 -3.297 6.402
C13 -234.8 3.0 48.6 -0.069 0.004 -0.058
C14 -120.7 28.0 -26.3 0.041 0.037 0.023
H15 169.6 172.8 -496.8 0.011 0.002 -0.023
H16 72.1 -104.8 -193.0 0.010 0.009 0.009
H17 343.8 -134.0 -164.2 -0.002 -0.003 0.000
H18 140.9 162.3 -67.4 0.007 -0.017 -0.002
H19 112.5 -2.3 216.1 -0.015 0.001 0.002
H20 -89.6 -45.7 350.2 -0.023 -0.039 0.032
H21 -419.3 -77.7 210.8 -0.045 -0.331 0.174
H22 -322.2 -106.0 363.6 -1.154 3.893 -6.834
H23 -332.1 5.1 1.2 0.004 -0.011 -0.009
H24 -130.6 49.3 -132.0 -0.012 -0.005 0.001

C/C=C/[C@H]1CO1

atom x y z Fx Fy Fz
C1 -31.9 -180.0 -154.1 0.903 5.194 -1.723
C2 -35.1 -86.5 -37.6 0.024 0.095 -0.034
C3 66.9 -9.0 -1.1 -0.018 0.010 0.042
C4 62.2 84.1 113.8 0.007 0.009 0.009
C5 -20.0 205.7 111.1 0.014 -0.010 -0.007
O6 -60.3 91.2 186.3 -0.003 -0.001 -0.004
H7 64.0 -176.0 -205.5 -0.021 0.105 -0.019
H8 -48.0 -274.6 -124.7 -0.949 -5.538 1.760
H9 -110.3 -155.4 -225.9 0.041 0.120 -0.028
H10 -126.1 -81.8 21.0 -0.005 0.000 0.014
H11 160.4 -12.1 -56.0 0.017 0.014 -0.022
H12 150.4 85.8 177.0 0.000 0.000 0.009
H13 -79.4 225.0 22.8 -0.012 0.005 -0.006
H14 8.6 291.7 170.5 0.000 -0.003 0.007